Tautomeric equilibria, computed (isolated molecules, 298.15 K, ±0.5 kcal/mol)

{"tautomer_a": "CSCOC(=O)C(O)C1CC1", "tautomer_b": "CSCOC(O)C(=O)C1CC1", "delta_h_a_to_b_kcal_per_mol": 8.2, "delta_g_a_to_b_kcal_per_mol": 8.2}
{"tautomer_a": "CSCOC(=O)C(O)C1CC1", "tautomer_b": "CSCOC(O)C(O)=C1CC1", "delta_h_a_to_b_kcal_per_mol": 32.5, "delta_g_a_to_b_kcal_per_mol": 32.1}
{"tautomer_a": "CSCOC(=O)C(O)C1CC1", "tautomer_b": "CSCOC(O)=C(O)C1CC1", "delta_h_a_to_b_kcal_per_mol": 24.5, "delta_g_a_to_b_kcal_per_mol": 24.7}
{"tautomer_a": "CSCOC(=O)C(O)Cc1ccccc1", "tautomer_b": "CSCOC(O)C(O)=Cc1ccccc1", "delta_h_a_to_b_kcal_per_mol": 21.7, "delta_g_a_to_b_kcal_per_mol": 22.1}
{"tautomer_a": "CSCOC(=O)C(O)Cc1ccccc1", "tautomer_b": "CSCOC(O)=C(O)Cc1ccccc1", "delta_h_a_to_b_kcal_per_mol": 23.2, "delta_g_a_to_b_kcal_per_mol": 23.0}
{"tautomer_a": "CSCOC(=O)C(O)Cc1ccccc1", "tautomer_b": "CSCOC(O)C(=O)Cc1ccccc1", "delta_h_a_to_b_kcal_per_mol": 12.1, "delta_g_a_to_b_kcal_per_mol": 11.8}
{"tautomer_a": "CSCOC(=O)C(O)Cl", "tautomer_b": "CSCOC(O)=C(O)Cl", "delta_h_a_to_b_kcal_per_mol": 29.8, "delta_g_a_to_b_kcal_per_mol": 29.2}
{"tautomer_a": "CSCOC(=O)C(O)Cl", "tautomer_b": "CSCOC(O)C(=O)Cl", "delta_h_a_to_b_kcal_per_mol": 7.8, "delta_g_a_to_b_kcal_per_mol": 7.7}
{"tautomer_a": "CSCOC(=O)C(O)N(C)C", "tautomer_b": "CSCOC(O)C(=O)N(C)C", "delta_h_a_to_b_kcal_per_mol": -2.9, "delta_g_a_to_b_kcal_per_mol": -3.5}
{"tautomer_a": "CSCOC(=O)C(O)N(C)C", "tautomer_b": "CSCOC(O)=C(O)N(C)C", "delta_h_a_to_b_kcal_per_mol": 25.2, "delta_g_a_to_b_kcal_per_mol": 24.8}
{"tautomer_a": "CSCOC(=O)C(O)O", "tautomer_b": "CSCOC(O)C(=O)O", "delta_h_a_to_b_kcal_per_mol": -2.3, "delta_g_a_to_b_kcal_per_mol": -2.1}
{"tautomer_a": "CSCOC(=O)C(O)O", "tautomer_b": "CSCOC(O)=C(O)O", "delta_h_a_to_b_kcal_per_mol": 26.2, "delta_g_a_to_b_kcal_per_mol": 26.2}